## Isomers, calculated (gas phase, 298.15 K, ±0.2 kcal/mol)

### C8H16N2OS

{"isomer": "C=C[C@@H](N/C=C\\[S@](C)=O)N(C)C", "relative_enthalpy_kcal_per_mol": 0.0}
{"isomer": "C=C[C@@H](N/C=C\\[S@@](C)=O)N(C)C", "relative_enthalpy_kcal_per_mol": 2.0}
{"isomer": "C=C[C@@H](N/C=C/[S@](C)=O)N(C)C", "relative_enthalpy_kcal_per_mol": 3.7}
{"isomer": "C=C[C@@H](N/C=C/[S@@](C)=O)N(C)C", "relative_enthalpy_kcal_per_mol": 4.1}

### C3H2O2

{"isomer": "C#C/C=[O+]\\[O-]", "relative_enthalpy_kcal_per_mol": 0.0}
{"isomer": "C#C/C=[O+]/[O-]", "relative_enthalpy_kcal_per_mol": 0.6}

### C10H12O2Si

{"isomer": "O=C(O)C/C=C/c1cccc([SiH3])c1", "relative_enthalpy_kcal_per_mol": 0.0}
{"isomer": "O=C(O)C/C=C\\c1cccc([SiH3])c1", "relative_enthalpy_kcal_per_mol": 1.4}